Proton affinities of CC(=O)Nc1cnns1 (computed, gas phase, 298.15 K, ±2 kJ/mol)

ion formed	atom	proton affinity (kJ/mol)
CC(=O)Nc1cn[nH+]s1	N	913
CC(=O)Nc1c[nH+]ns1	N	911
CC(=[OH+])Nc1cnns1	O	820